Distorted molecules, calculated positions (Å), relaxed positions (Å), forces (eV/Å, ±0.009) and work on the way back, half of force times distance (eV). Atoms in the order of the SMILES, hydrogens last

## C[S@](=O)[C@H](Nc1ccc([N+](=O)[O-])cc1)C(=O)O

C1: at (1.72, 0.72, 2.25); relaxed (1.73, 0.76, 2.23); force (2.72, 1.18, 0.01); work (0.04)
S2: at (0.24, 1.34, 2.89); relaxed (0.18, 1.32, 2.92); force (-1.99, -1.48, 1.12); work (0.09)
O3: at (-0.02, 0.58, 4.22); relaxed (-0.02, 0.56, 4.19); force (-0.03, 0.66, -1.27); work (0.01)
C4: at (-0.95, 0.42, 1.67); relaxed (-0.95, 0.46, 1.72); force (-0.74, 0.69, 3.09); work (0.09)
N5: at (-0.80, 0.97, 0.43); relaxed (-0.83, 1.01, 0.42); force (-0.02, -0.10, -2.52); work (0.01)
C6: at (-0.45, 0.27, -0.71); relaxed (-0.32, 0.29, -0.66); force (4.14, -2.95, -1.64); work (0.20)
C7: at (-0.60, 0.63, -2.08); relaxed (-0.62, 0.75, -1.95); force (-3.58, 4.53, 5.74); work (0.68)
C8: at (0.01, 0.11, -3.12); relaxed (-0.12, 0.11, -3.07); force (-1.15, -0.33, -2.01); work (0.02)
C9: at (0.71, -1.03, -2.95); relaxed (0.70, -1.00, -2.89); force (1.03, -1.10, 4.06); work (0.10)
N10: at (1.18, -1.63, -4.06); relaxed (1.24, -1.68, -4.07); force (6.64, -9.11, 7.34); work (0.39)
O11: at (2.01, -2.73, -3.86); relaxed (1.98, -2.64, -3.88); force (-2.64, 3.27, -0.24); work (0.19)
O12: at (0.96, -1.25, -5.07); relaxed (0.93, -1.25, -5.17); force (-2.43, 3.93, -10.81); work (0.58)
C13: at (1.02, -1.56, -1.65); relaxed (1.01, -1.48, -1.64); force (-2.74, 4.09, -2.21); work (0.17)
C14: at (0.50, -0.83, -0.62); relaxed (0.50, -0.83, -0.52); force (-0.91, -0.43, 5.76); work (0.29)
C15: at (-2.48, 0.60, 2.30); relaxed (-2.39, 0.64, 2.25); force (6.21, 0.27, -4.45); work (0.40)
O16: at (-3.23, 0.99, 1.52); relaxed (-3.25, 1.05, 1.52); force (-4.21, 1.51, -3.01); work (0.09)
O17: at (-2.62, 0.40, 3.49); relaxed (-2.59, 0.30, 3.51); force (1.09, -2.03, 7.70); work (0.19)
H18: at (1.79, 1.04, 1.16); relaxed (1.80, 1.08, 1.20); force (0.18, -0.36, 1.36); work (0.02)
H19: at (2.58, 1.13, 2.92); relaxed (2.51, 1.22, 2.83); force (-1.42, -0.20, -1.45); work (0.11)
H20: at (1.84, -0.34, 2.38); relaxed (1.78, -0.32, 2.33); force (-0.46, -0.78, -0.20); work (0.01)
H21: at (-0.72, -0.62, 1.78); relaxed (-0.69, -0.59, 1.79); force (0.47, -0.63, -0.13); work (0.00)
H22: at (-1.45, 1.66, 0.18); relaxed (-1.66, 1.55, 0.18); force (-1.12, 1.02, 0.30); work (0.06)
H23: at (-1.27, 1.52, -2.10); relaxed (-1.26, 1.62, -2.07); force (0.46, -0.60, -1.02); work (-0.04)
H24: at (-0.39, 0.45, -4.06); relaxed (-0.34, 0.45, -4.06); force (0.69, 0.02, -0.63); work (0.02)
H25: at (1.52, -2.41, -1.53); relaxed (1.65, -2.34, -1.54); force (2.03, -2.88, 0.32); work (0.03)
H26: at (0.74, -1.20, 0.59); relaxed (0.76, -1.21, 0.46); force (-0.47, 0.86, -3.91); work (0.25)
H27: at (-1.69, 0.18, 3.99); relaxed (-1.73, 0.18, 3.97); force (-1.74, 0.92, -1.30); work (0.05)

Sum of the work: 4.03 eV. Energy above the relaxed shape: 4.24 eV

## FC[C@@H]1C=C[C@H](c2ccncc2)C=C1

F1: at (-1.76, -0.11, -2.26); relaxed (-1.76, -0.11, -2.26); force (0.01, -0.01, 0.00); work (0.00)
C2: at (-2.08, 1.24, -2.21); relaxed (-2.08, 1.24, -2.21); force (-0.01, 0.00, 0.02); work (0.00)
C3: at (-1.35, 1.92, -1.06); relaxed (-1.35, 1.92, -1.06); force (0.00, -0.01, 0.01); work (0.00)
C4: at (0.14, 1.86, -1.25); relaxed (0.14, 1.86, -1.25); force (-0.05, 0.02, 0.00); work (0.00)
C5: at (0.97, 1.31, -0.38); relaxed (0.97, 1.31, -0.38); force (0.13, 0.03, 0.21); work (0.00)
C6: at (0.54, 0.68, 0.91); relaxed (0.54, 0.68, 0.91); force (1.38, 1.44, 2.26); work (0.00)
C7: at (0.96, -0.78, 0.95); relaxed (0.96, -0.78, 0.95); force (0.14, 0.15, 0.22); work (0.00)
C8: at (0.46, -1.69, 0.02); relaxed (0.46, -1.69, 0.02); force (-0.05, 0.07, -0.05); work (0.00)
C9: at (0.87, -3.01, 0.08); relaxed (0.87, -3.01, 0.08); force (-0.01, -0.02, -0.01); work (0.00)
N10: at (1.72, -3.49, 1.00); relaxed (1.72, -3.49, 1.00); force (0.00, -0.03, -0.01); work (0.00)
C11: at (2.19, -2.61, 1.89); relaxed (2.19, -2.61, 1.89); force (0.01, 0.02, 0.01); work (0.00)
C12: at (1.84, -1.27, 1.91); relaxed (1.84, -1.27, 1.91); force (0.03, -0.03, 0.03); work (0.00)
C13: at (-0.94, 0.80, 1.13); relaxed (-0.94, 0.80, 1.13); force (0.17, 0.04, 0.17); work (0.00)
C14: at (-1.78, 1.35, 0.25); relaxed (-1.78, 1.35, 0.25); force (0.00, 0.03, -0.04); work (0.00)
H15: at (-1.79, 1.68, -3.17); relaxed (-1.79, 1.68, -3.17); force (0.00, 0.01, -0.01); work (0.00)
H16: at (-3.16, 1.32, -2.09); relaxed (-3.16, 1.32, -2.09); force (0.01, 0.00, -0.01); work (0.00)
H17: at (-1.67, 2.97, -1.11); relaxed (-1.67, 2.97, -1.11); force (0.00, 0.00, -0.01); work (0.00)
H18: at (0.53, 2.28, -2.17); relaxed (0.53, 2.28, -2.17); force (0.01, -0.01, 0.00); work (0.00)
H19: at (2.04, 1.29, -0.59); relaxed (2.04, 1.29, -0.59); force (-0.03, -0.01, 0.00); work (0.00)
H20: at (1.16, 1.27, 1.91); relaxed (1.06, 1.17, 1.74); force (-1.74, -1.67, -2.78); work (0.41)
H21: at (-0.23, -1.36, -0.75); relaxed (-0.23, -1.36, -0.75); force (0.00, -0.01, 0.00); work (0.00)
H22: at (0.49, -3.73, -0.64); relaxed (0.49, -3.73, -0.64); force (0.00, 0.02, 0.01); work (0.00)
H23: at (2.88, -3.01, 2.62); relaxed (2.88, -3.01, 2.62); force (-0.01, 0.00, 0.00); work (0.00)
H24: at (2.26, -0.61, 2.66); relaxed (2.26, -0.61, 2.66); force (-0.02, -0.01, -0.03); work (0.00)
H25: at (-1.33, 0.40, 2.06); relaxed (-1.33, 0.40, 2.06); force (0.01, 0.00, -0.01); work (0.00)
H26: at (-2.84, 1.38, 0.48); relaxed (-2.84, 1.38, 0.48); force (0.01, -0.01, 0.00); work (0.00)

Sum of the work: 0.41 eV. Energy above the relaxed shape: 0.50 eV

## CC#CNC(=S)NC#N

C1: at (2.99, 0.17, 0.86); relaxed (2.85, 0.21, 0.79); force (-6.21, 0.59, -2.52); work (0.53)
C2: at (1.26, 0.50, 0.79); relaxed (1.43, 0.52, 0.68); force (30.98, -6.73, 5.51); work (2.26)
C3: at (0.27, 0.71, 0.55); relaxed (0.26, 0.80, 0.60); force (-28.85, 6.33, -4.60); work (0.31)
N4: at (-1.12, 0.99, 0.64); relaxed (-1.06, 1.07, 0.48); force (5.17, 1.98, 1.68); work (0.10)
C5: at (-2.02, 0.46, -0.08); relaxed (-1.94, 0.30, -0.24); force (5.05, -6.47, -3.41); work (0.99)
S6: at (-3.49, 0.66, -0.21); relaxed (-3.53, 0.66, -0.36); force (-6.26, 1.03, -0.83); work (0.19)
N7: at (-1.22, -0.75, -0.80); relaxed (-1.34, -0.78, -0.83); force (-8.28, 0.02, -3.55); work (0.55)
C8: at (-1.91, -1.69, -1.74); relaxed (-2.01, -1.67, -1.58); force (0.88, 1.12, 3.40); work (0.24)
N9: at (-2.40, -2.67, -2.17); relaxed (-2.53, -2.47, -2.24); force (0.65, 1.64, -0.04); work (0.12)
H10: at (3.27, 0.92, 1.54); relaxed (3.30, 0.83, 1.57); force (1.29, 0.10, 0.53); work (0.02)
H11: at (3.18, 0.18, -0.21); relaxed (3.37, 0.41, -0.14); force (0.72, 1.52, -0.01); work (0.24)
H12: at (3.03, -0.88, 0.91); relaxed (3.00, -0.83, 1.06); force (0.38, -1.29, 1.95); work (0.11)
H13: at (-1.35, 1.92, 0.90); relaxed (-1.46, 1.87, 0.93); force (-0.01, 1.01, 0.83); work (-0.01)
H14: at (-0.35, -1.07, -0.71); relaxed (-0.34, -0.92, -0.71); force (4.49, -0.86, 1.05); work (-0.04)

Sum of the work: 5.62 eV. Energy above the relaxed shape: 5.93 eV

## C=CCC(CF)(OC)OC

C1: at (-1.15, -3.22, -0.36); relaxed (-1.14, -3.08, -0.36); force (-2.30, 11.44, 6.67); work (0.79)
C2: at (-0.91, -1.91, -0.72); relaxed (-0.85, -1.86, -0.78); force (1.31, -0.51, -2.40); work (0.10)
C3: at (-1.01, -0.70, 0.12); relaxed (-1.06, -0.63, 0.05); force (-1.27, 3.15, -3.71); work (0.27)
C4: at (0.30, 0.22, 0.27); relaxed (0.19, 0.24, 0.20); force (-5.34, -0.18, -3.27); work (0.41)
C5: at (1.39, -0.52, 0.68); relaxed (1.40, -0.55, 0.71); force (5.24, -3.66, 4.94); work (0.16)
F6: at (1.91, -1.34, -0.31); relaxed (1.95, -1.31, -0.30); force (-0.19, 0.39, 0.35); work (0.00)
O7: at (0.12, 1.10, 1.22); relaxed (0.03, 1.21, 1.21); force (-2.12, 5.03, 3.80); work (0.35)
C8: at (-1.08, 2.15, 1.18); relaxed (-1.08, 2.08, 1.05); force (-1.17, -9.12, -8.09); work (0.85)
O9: at (0.45, 0.78, -0.97); relaxed (0.40, 0.82, -1.06); force (-2.30, -0.26, -2.62); work (0.17)
C10: at (1.45, 1.64, -1.30); relaxed (1.58, 1.60, -1.17); force (5.55, -1.99, 6.46); work (0.82)
H11: at (-1.60, -3.23, 0.63); relaxed (-1.54, -3.26, 0.63); force (0.16, -1.23, -0.02); work (0.02)
H12: at (-0.91, -3.82, -0.97); relaxed (-0.99, -3.95, -0.99); force (2.31, -8.37, -6.99); work (0.52)
H13: at (-0.50, -1.60, -1.81); relaxed (-0.45, -1.70, -1.78); force (-0.83, -1.25, 2.47); work (0.08)
H14: at (-1.46, -0.88, 1.04); relaxed (-1.40, -0.91, 1.04); force (-0.53, -0.34, 2.00); work (-0.01)
H15: at (-1.80, 0.09, -0.51); relaxed (-1.83, 0.00, -0.42); force (2.05, -2.09, 1.76); work (0.14)
H16: at (2.24, 0.14, 1.15); relaxed (2.16, 0.15, 1.07); force (-1.35, -1.12, -1.21); work (0.10)
H17: at (1.05, -1.21, 1.62); relaxed (1.09, -1.21, 1.52); force (0.80, 1.35, -2.19); work (0.13)
H18: at (-2.06, 1.59, 1.30); relaxed (-2.02, 1.57, 1.29); force (1.42, 1.02, 0.66); work (0.01)
H19: at (-0.86, 2.95, 1.62); relaxed (-0.93, 2.90, 1.75); force (2.06, 6.05, 4.99); work (0.10)
H20: at (-1.11, 2.49, 0.07); relaxed (-1.13, 2.47, 0.03); force (-0.02, -0.71, 1.57); work (-0.02)
H21: at (2.48, 1.00, -1.30); relaxed (2.47, 0.97, -1.19); force (-1.80, 1.35, 0.02); work (-0.01)
H22: at (1.65, 2.35, -0.39); relaxed (1.65, 2.32, -0.36); force (-0.49, -0.58, -1.97); work (-0.02)
H23: at (1.50, 2.06, -2.21); relaxed (1.50, 2.12, -2.12); force (-1.21, 1.63, -3.23); work (-0.10)

Sum of the work: 4.86 eV. Energy above the relaxed shape: 4.90 eV

## CCO/C=C\NC(C)=O

C1: at (3.05, 0.23, 1.53); relaxed (3.07, 0.26, 1.52); force (1.26, 1.64, -1.22); work (0.04)
C2: at (2.43, 1.13, 0.39); relaxed (2.43, 1.10, 0.44); force (-0.22, -2.57, 2.30); work (0.10)
O3: at (1.09, 0.66, 0.25); relaxed (1.10, 0.62, 0.26); force (0.66, -0.44, 0.44); work (0.01)
C4: at (0.39, 1.30, -0.70); relaxed (0.39, 1.29, -0.71); force (1.07, 1.09, -0.20); work (0.00)
C5: at (-0.78, 0.85, -1.05); relaxed (-0.81, 0.86, -1.07); force (-2.70, -0.27, -1.26); work (0.05)
N6: at (-1.41, -0.29, -0.51); relaxed (-1.38, -0.28, -0.50); force (3.60, 1.08, 1.18); work (0.07)
C7: at (-2.58, -0.73, -0.91); relaxed (-2.60, -0.76, -0.87); force (0.38, -3.15, 3.22); work (0.11)
C8: at (-3.05, -1.98, -0.17); relaxed (-3.04, -2.01, -0.16); force (0.53, -1.49, -0.79); work (0.02)
O9: at (-3.23, -0.21, -1.72); relaxed (-3.28, -0.21, -1.72); force (-2.79, 2.22, -3.64); work (0.07)
H10: at (4.11, 0.59, 1.67); relaxed (4.09, 0.60, 1.69); force (-1.06, -0.41, -0.02); work (0.01)
H11: at (3.09, -0.80, 1.22); relaxed (3.09, -0.78, 1.23); force (-0.18, -0.11, -0.01); work (0.00)
H12: at (2.52, 0.36, 2.46); relaxed (2.52, 0.35, 2.45); force (-0.22, -0.03, 0.12); work (0.00)
H13: at (2.98, 0.98, -0.51); relaxed (2.97, 1.01, -0.50); force (0.38, 0.15, -0.84); work (0.00)
H14: at (2.38, 2.14, 0.71); relaxed (2.40, 2.15, 0.72); force (0.27, 1.27, 0.11); work (0.01)
H15: at (0.85, 2.21, -1.12); relaxed (0.85, 2.18, -1.14); force (-0.41, -0.47, 0.11); work (0.01)
H16: at (-1.42, 1.34, -1.78); relaxed (-1.41, 1.36, -1.81); force (0.44, 0.00, 0.18); work (0.00)
H17: at (-0.85, -0.77, 0.19); relaxed (-0.85, -0.76, 0.21); force (-0.53, 0.00, -0.29); work (0.00)
H18: at (-2.39, -2.30, 0.65); relaxed (-2.40, -2.29, 0.67); force (-0.06, 0.25, -0.08); work (0.00)
H19: at (-3.09, -2.85, -0.88); relaxed (-3.06, -2.83, -0.89); force (0.01, 1.00, 0.58); work (0.01)
H20: at (-4.05, -1.85, 0.21); relaxed (-4.06, -1.87, 0.20); force (-0.40, 0.25, 0.10); work (0.00)

Sum of the work: 0.49 eV. Energy above the relaxed shape: 0.49 eV